Computed conformers (isolated molecules, atoms numbered as in the SMILES, hydrogens last, machine-learned potential, ±0.004 eV)

N#C[C@@H]1N[C@H]2CC[C@@H](CC(F)(F)F)[C@]12NO:

conformer: shape | energy above the lowest (eV)
1: C7-C8-C9-C10 -71°; C8-C9-C10-F11 -178°; C8-C14-N15-O16 -95°; C14-N15-O16-H28 131° | 0.000
2: C7-C8-C9-C10 -166°; C8-C9-C10-F11 -175°; C8-C14-N15-O16 -98°; C14-N15-O16-H28 134° | 0.021
3: C7-C8-C9-C10 -178°; C8-C9-C10-F11 179°; C8-C14-N15-O16 164°; C14-N15-O16-H28 -12°; hydrogen bond O16-H···N4 1.82 Å | 0.124
4: C7-C8-C9-C10 -76°; C8-C9-C10-F11 -60°; C8-C14-N15-O16 47°; C14-N15-O16-H28 -135° | 0.157
5: C7-C8-C9-C10 -68°; C8-C9-C10-F11 -176°; C8-C14-N15-O16 -78°; C14-N15-O16-H28 -129° | 0.192

N#C[C@@H]1N[C@@H]2NCC[C@@H](COc3nnsn3)C[C@@H]2[C@@H]1C(F)(F)F:

1: C8-C9-C10-O11 -171°; C9-C10-O11-C12 -178°; C10-O11-C12-N13 179°; C18-C19-C20-F21 55° | 0.000
2: C8-C9-C10-O11 66°; C9-C10-O11-C12 177°; C10-O11-C12-N13 1°; C18-C19-C20-F21 173° | 0.005
3: C8-C9-C10-O11 -175°; C9-C10-O11-C12 78°; C10-O11-C12-N13 3°; C18-C19-C20-F21 -66° | 0.031
4: C8-C9-C10-O11 -57°; C9-C10-O11-C12 179°; C10-O11-C12-N13 0°; C18-C19-C20-F21 56° | 0.039
5: C8-C9-C10-O11 -61°; C9-C10-O11-C12 180°; C10-O11-C12-N13 180°; C18-C19-C20-F21 -48° | 0.084